## Geometry and vibrations, calculated (isolated molecules, Å, at the energy minimum)

### CO/C=C/OCC(N)=O, C5H9NO3

18
C5H9NO3
H 2.580 0.541 1.479
C 2.529 -1.332 0.659
H -1.090 -1.185 -1.039
O 0.717 0.234 0.437
C -0.528 0.592 -0.010
O -2.580 0.164 -1.183
C 1.146 -1.067 0.101
N 3.077 -0.322 1.364
H -4.006 1.575 -1.272
H -2.349 2.222 -1.244
C -3.019 1.460 -0.837
O 3.066 -2.403 0.458
H 1.192 -1.197 -0.983
H -3.080 1.576 0.247
H 3.994 -0.447 1.750
C -1.344 -0.183 -0.734
H 0.469 -1.820 0.511
H -0.774 1.594 0.298

Vibrational wavenumbers, cm⁻¹: 44, 52, 117, 132, 234, 239, 262, 271, 279, 370, 467, 491, 547, 556, 680, 684, 789, 908, 920, 992, 1033, 1048, 1108, 1183, 1193, 1244, 1257, 1260, 1354, 1366, 1377, 1424, 1479, 1498, 1504, 1518, 1614, 1712, 1778, 3013, 3030, 3077, 3078, 3160, 3239, 3246, 3611, 3754
Zero-point energy: 384 kJ/mol
Entropy at 298.15 K (vibrations below 60 cm^-1 counted as 60): 413.4 J/(mol K)
Rotational constants (GHz): 5.910, 0.603, 0.551

### CO/C=C\OCC1CCC1, C8H14O2

24
C8H14O2
O 0.319 0.803 0.481
C 0.500 1.730 1.469
H -2.048 -1.369 -1.527
H 0.624 2.758 1.148
H -0.091 -1.610 3.516
H 0.827 2.295 3.434
C -1.001 -1.155 -1.322
C -0.399 1.311 -0.636
H -1.012 0.643 -2.552
H 0.670 -1.137 1.976
H -1.407 1.602 -0.318
H -0.984 -0.611 2.345
H -0.330 -1.916 -3.262
C -0.004 -0.826 2.771
C 0.602 1.469 2.777
H -0.782 -1.378 -0.279
H 0.570 -2.668 -1.933
C -0.464 0.245 -1.696
C 0.845 -0.431 -2.163
O 0.502 0.307 3.464
H 0.110 2.203 -1.017
H 1.569 -0.454 -1.351
H 1.320 -0.049 -3.064
C 0.066 -1.762 -2.259

Vibrational wavenumbers, cm⁻¹: 24, 50, 58, 99, 125, 169, 237, 253, 311, 317, 356, 534, 555, 649, 753, 766, 777, 814, 891, 904, 908, 918, 941, 973, 977, 1016, 1082, 1126, 1157, 1159, 1183, 1200, 1208, 1233, 1250, 1255, 1262, 1272, 1277, 1317, 1351, 1390, 1401, 1436, 1484, 1489, 1491, 1501, 1509, 1513, 1522, 1736, 2989, 3032, 3040, 3059, 3065, 3068, 3072, 3116, 3120, 3127, 3138, 3154, 3161, 3220
Zero-point energy: 554 kJ/mol
Entropy at 298.15 K (vibrations below 60 cm^-1 counted as 60): 437.8 J/(mol K)
Rotational constants (GHz): 2.548, 0.691, 0.600

### CO/C=C/OCF, C4H7FO2

14
C4H7FO2
F 2.011 0.090 -2.209
O 1.202 1.246 -0.435
C -0.562 0.621 0.959
H 0.611 -0.754 -0.207
H -0.270 -1.929 1.596
C -1.270 -1.574 1.340
H 0.320 1.138 -2.281
C 1.300 1.205 -1.807
C 0.382 0.258 0.089
O -1.402 -0.196 1.633
H 1.855 2.084 -2.117
H -2.009 -2.088 1.944
H -1.460 -1.763 0.282
H -0.708 1.660 1.213

Vibrational wavenumbers, cm⁻¹: 49, 95, 139, 246, 268, 316, 352, 449, 602, 632, 807, 945, 984, 1027, 1062, 1173, 1184, 1210, 1233, 1263, 1311, 1332, 1339, 1449, 1479, 1503, 1517, 1533, 1719, 3020, 3056, 3086, 3155, 3164, 3220, 3222
Zero-point energy: 294 kJ/mol
Entropy at 298.15 K (vibrations below 60 cm^-1 counted as 60): 364.8 J/(mol K)
Rotational constants (GHz): 7.001, 1.164, 1.035